Conformers, calculated (gas phase, atoms numbered as in the SMILES, hydrogens last, ±0.1 kcal/mol)

**C#C[C@H]1CC[C@H]2[C@@H]1SCN[C@@H]2/C=C/c1c(CC)ccnc1O**

{"conformer": "1", "shape": "N10-C11-C12-C13 11°; C12-C13-C14-C15 168°; C14-C15-C16-C17 -177°; N20-C21-O22-H44 1°; C5 on C6 equatorial; C3 on C7 axial; C12 on C11 equatorial", "relative_energy_kcal_per_mol": 0.00}
{"conformer": "2", "shape": "N10-C11-C12-C13 124°; C12-C13-C14-C15 46°; C14-C15-C16-C17 -105°; N20-C21-O22-H44 1°; C5 on C6 equatorial; C3 on C7 axial; C12 on C11 equatorial", "relative_energy_kcal_per_mol": 0.08}
{"conformer": "3", "shape": "N10-C11-C12-C13 -118°; C12-C13-C14-C15 42°; C14-C15-C16-C17 -103°; N20-C21-O22-H44 1°; C5 on C6 equatorial; C3 on C7 axial; C12 on C11 equatorial", "relative_energy_kcal_per_mol": 0.30}
{"conformer": "4", "shape": "N10-C11-C12-C13 6°; C12-C13-C14-C15 41°; C14-C15-C16-C17 -102°; N20-C21-O22-H44 1°; C5 on C6 equatorial; C3 on C7 axial; C12 on C11 equatorial", "relative_energy_kcal_per_mol": 0.39}
{"conformer": "5", "shape": "N10-C11-C12-C13 -122°; C12-C13-C14-C15 41°; C14-C15-C16-C17 153°; N20-C21-O22-H44 1°; C5 on C6 equatorial; C3 on C7 axial; C12 on C11 equatorial", "relative_energy_kcal_per_mol": 0.83}

**C#C[C@H]1CC[C@@H]2[C@H]1SCN[C@H]2/C=C/c1c(CC)ccnc1O**

{"conformer": "1", "shape": "N10-C11-C12-C13 -124°; C12-C13-C14-C15 166°; C14-C15-C16-C17 -75°; N20-C21-O22-H44 1°; C5 on C6 equatorial; C3 on C7 axial; C12 on C11 equatorial", "relative_energy_kcal_per_mol": 0.00}
{"conformer": "2", "shape": "N10-C11-C12-C13 -123°; C12-C13-C14-C15 171°; C14-C15-C16-C17 -76°; N20-C21-O22-H44 1°", "relative_energy_kcal_per_mol": 0.41}
{"conformer": "3", "shape": "N10-C11-C12-C13 -120°; C12-C13-C14-C15 43°; C14-C15-C16-C17 -103°; N20-C21-O22-H44 1°; C5 on C6 equatorial; C3 on C7 axial; C12 on C11 equatorial", "relative_energy_kcal_per_mol": 0.42}
{"conformer": "4", "shape": "N10-C11-C12-C13 -116°; C12-C13-C14-C15 -172°; C14-C15-C16-C17 77°; N20-C21-O22-H44 -1°; C5 on C6 axial; C3 on C7 equatorial; C12 on C11 axial", "relative_energy_kcal_per_mol": 0.61}
{"conformer": "5", "shape": "N10-C11-C12-C13 -7°; C12-C13-C14-C15 166°; C14-C15-C16-C17 -75°; N20-C21-O22-H44 1°", "relative_energy_kcal_per_mol": 0.90}